Computed positions (Å), molecules relaxed and distorted. Atoms in the order of the SMILES, hydrogens last

NCCC(=O)CN:

0.322 eV higher:
{"atoms": ["N", "C", "C", "C", "O", "C", "N", "H", "H", "H", "H", "H", "H", "H", "H", "H", "H"],
 "positions": [[0.403, 2.311, 0.901], [-0.807, 1.803, 0.37], [-0.884, 0.32, 0.481], [0.141, -0.406, -0.333], [0.842, 0.147, -1.149], [0.237, -1.926, -0.217], [1.134, -2.595, -1.087], [1.2, 2.082, 0.278], [0.406, 3.288, 1.033], [-1.029, 2.088, -0.634], [-1.642, 2.204, 1.011], [-0.748, -0.029, 1.581], [-1.897, -0.106, 0.213], [-0.786, -2.385, -0.252], [0.461, -2.108, 0.841], [0.856, -2.407, -2.047], [2.036, -2.191, -1.006]]}

Relaxed:
{"atoms": ["N", "C", "C", "C", "O", "C", "N", "H", "H", "H", "H", "H", "H", "H", "H", "H", "H"],
 "positions": [[0.437, 2.279, 0.923], [-0.836, 1.793, 0.397], [-0.898, 0.282, 0.507], [0.122, -0.422, -0.356], [0.827, 0.172, -1.146], [0.223, -1.929, -0.188], [1.143, -2.609, -1.072], [1.171, 2.063, 0.26], [0.414, 3.284, 1.017], [-1.014, 2.082, -0.643], [-1.637, 2.219, 0.999], [-0.743, -0.025, 1.544], [-1.885, -0.089, 0.214], [-0.778, -2.351, -0.304], [0.503, -2.122, 0.85], [0.888, -2.421, -2.033], [2.067, -2.209, -0.963]]}

C=C(CC)CO/C=C\CCO:

Relaxed:
{"atoms": ["C", "C", "C", "C", "C", "O", "C", "C", "C", "C", "O", "H", "H", "H", "H", "H", "H", "H", "H", "H", "H", "H", "H", "H", "H", "H", "H"],
 "positions": [[0.479, 2.793, -1.143], [0.748, 1.767, -0.333], [1.751, 0.687, -0.625], [2.511, 0.845, -1.93], [0.036, 1.654, 0.986], [-0.6, 0.384, 1.165], [-1.617, 0.13, 0.284], [-2.289, -1.019, 0.328], [-2.005, -2.118, 1.311], [-0.856, -3.023, 0.888], [0.386, -2.338, 0.82], [-0.265, 3.531, -0.872], [0.995, 2.933, -2.082], [1.237, -0.278, -0.615], [2.455, 0.646, 0.213], [3.078, 1.776, -1.952], [3.211, 0.022, -2.059], [1.833, 0.841, -2.783], [-0.703, 2.452, 1.095], [0.745, 1.72, 1.81], [-1.818, 0.908, -0.44], [-3.065, -1.158, -0.412], [-2.897, -2.733, 1.441], [-1.766, -1.689, 2.288], [-0.766, -3.845, 1.601], [-1.064, -3.451, -0.095], [0.246, -1.432, 1.112]]}

2.976 eV higher:
{"atoms": ["C", "C", "C", "C", "C", "O", "C", "C", "C", "C", "O", "H", "H", "H", "H", "H", "H", "H", "H", "H", "H", "H", "H", "H", "H", "H", "H"],
 "positions": [[0.435, 2.822, -1.149], [0.772, 1.783, -0.302], [1.701, 0.619, -0.602], [2.524, 0.827, -1.89], [0.0, 1.644, 0.918], [-0.618, 0.301, 1.166], [-1.693, 0.211, 0.235], [-2.273, -1.061, 0.278], [-2.028, -2.076, 1.304], [-0.876, -2.976, 0.887], [0.381, -2.308, 0.815], [-0.19, 3.467, -0.884], [0.975, 3.0, -2.052], [1.244, -0.191, -0.604], [2.493, 0.712, 0.225], [3.059, 1.697, -1.946], [3.229, -0.036, -2.098], [1.812, 0.883, -2.767], [-0.65, 2.434, 1.059], [0.809, 1.748, 1.747], [-1.816, 0.874, -0.419], [-3.088, -1.171, -0.46], [-2.865, -2.724, 1.462], [-1.77, -1.668, 2.328], [-0.782, -3.889, 1.642], [-0.958, -3.468, -0.074], [0.21, -1.447, 1.098]]}